## Vibrations (computed, gas phase, harmonic)

### CSc1nc(C(N)=O)co1, C5H6N2O2S

Frequencies (harmonic, cm-1): 59, 87, 117, 131, 169, 213, 234, 292, 360, 368, 468, 579, 586, 634, 675, 710, 742, 768, 822, 949, 990, 990, 1009, 1098, 1128, 1173, 1229, 1316, 1362, 1400, 1468, 1484, 1544, 1606, 1654, 1764, 3065, 3165, 3169, 3316, 3605, 3750
Zero-point energy: 3.115 eV
Entropy at 298.15 K (vibrations below 60 cm^-1 counted as 60): 417.1 J/(mol K)
Rotational constants (GHz): 2.721, 0.667, 0.537

### CO[C@@H]1C[C@@]2(O)CCNCC[C@@H]2[C@@H]1S(=O)(=O)c1cccc(C=O)c1, C17H23NO5S

Frequencies (harmonic, cm-1): 23, 29, 44, 71, 94, 99, 112, 126, 129, 138, 161, 193, 199, 216, 229, 237, 243, 257, 280, 293, 311, 338, 370, 390, 397, 417, 426, 430, 459, 472, 485, 504, 525, 555, 586, 603, 613, 654, 663, 690, 696, 704, 752, 764, 782, 814, 848, 860, 885, 900, 918, 925, 936, 957, 980, 1000, 1010, 1014, 1022, 1025, 1029, 1060, 1087, 1095, 1099, 1115, 1119, 1128, 1144, 1162, 1170, 1179, 1181, 1184, 1188, 1205, 1225, 1236, 1237, 1253, 1272, 1281, 1299, 1309, 1315, 1330, 1341, 1343, 1353, 1360, 1375, 1378, 1389, 1396, 1407, 1408, 1433, 1454, 1464, 1474, 1480, 1482, 1488, 1494, 1500, 1502, 1510, 1512, 1517, 1628, 1646, 1757, 2938, 2960, 2990, 3004, 3007, 3026, 3045, 3052, 3063, 3071, 3074, 3081, 3084, 3085, 3117, 3118, 3141, 3192, 3194, 3203, 3213, 3558, 3735
Zero-point energy: 10.650 eV
Entropy at 298.15 K (vibrations below 60 cm^-1 counted as 60): 641.6 J/(mol K)
Rotational constants (GHz): 0.521, 0.136, 0.123

### CO[C@@H]1C[C@@]2(O)CCNCC[C@@H]2[C@H]1S(=O)(=O)c1cccc(C=O)c1, C17H23NO5S

Frequencies (harmonic, cm-1): 22, 30, 41, 52, 81, 101, 115, 117, 132, 141, 158, 186, 195, 227, 234, 238, 240, 254, 272, 281, 302, 332, 354, 381, 408, 410, 429, 438, 454, 467, 482, 501, 515, 530, 560, 597, 622, 653, 658, 696, 709, 749, 765, 796, 817, 822, 854, 863, 877, 887, 921, 934, 944, 964, 965, 970, 1013, 1015, 1024, 1026, 1030, 1053, 1083, 1098, 1100, 1104, 1116, 1119, 1133, 1151, 1170, 1176, 1181, 1188, 1192, 1197, 1210, 1219, 1238, 1260, 1274, 1285, 1301, 1314, 1321, 1330, 1343, 1344, 1354, 1358, 1371, 1380, 1386, 1391, 1404, 1406, 1432, 1453, 1461, 1472, 1477, 1483, 1486, 1488, 1501, 1502, 1511, 1512, 1515, 1626, 1644, 1760, 2941, 2986, 3003, 3015, 3026, 3035, 3048, 3061, 3065, 3072, 3077, 3078, 3081, 3084, 3088, 3128, 3150, 3183, 3197, 3207, 3216, 3555, 3754
Zero-point energy: 10.649 eV
Entropy at 298.15 K (vibrations below 60 cm^-1 counted as 60): 646.1 J/(mol K)
Rotational constants (GHz): 0.315, 0.174, 0.142

### CO[C@@H]1C[C@]2(O)CCNCC[C@@H]2[C@@H]1S(=O)(=O)c1cccc(C=O)c1, C17H23NO5S

Frequencies (harmonic, cm-1): 24, 29, 55, 61, 92, 105, 119, 130, 142, 152, 161, 191, 224, 234, 239, 243, 244, 264, 276, 298, 308, 337, 342, 370, 383, 412, 424, 434, 464, 471, 484, 513, 532, 544, 577, 637, 651, 668, 694, 707, 718, 752, 758, 785, 817, 818, 848, 872, 883, 899, 922, 926, 935, 947, 964, 1012, 1014, 1017, 1019, 1025, 1030, 1036, 1070, 1093, 1099, 1101, 1115, 1119, 1141, 1164, 1171, 1179, 1181, 1185, 1193, 1207, 1230, 1236, 1245, 1254, 1272, 1282, 1293, 1312, 1313, 1316, 1334, 1340, 1343, 1356, 1366, 1370, 1380, 1401, 1406, 1414, 1425, 1452, 1461, 1481, 1484, 1491, 1495, 1500, 1504, 1512, 1512, 1513, 1526, 1627, 1642, 1758, 2936, 2978, 2983, 2987, 3004, 3031, 3054, 3058, 3063, 3072, 3073, 3085, 3087, 3109, 3116, 3140, 3145, 3180, 3195, 3208, 3222, 3536, 3615
Zero-point energy: 10.661 eV
Entropy at 298.15 K (vibrations below 60 cm^-1 counted as 60): 638.1 J/(mol K)
Rotational constants (GHz): 0.545, 0.131, 0.122